Calculated positions (Å), relaxed molecules. Atoms in no particular order

atom x y z
O1 -0.600 0.739 1.018
H2 0.050 1.992 -1.129
H3 1.650 0.741 0.389
C4 -0.241 -1.081 -0.478
C5 -0.890 -0.382 0.633
O6 -2.391 -2.238 0.937
C7 0.909 -0.668 -1.036
C8 -2.017 -1.153 1.339
C9 1.709 0.554 -0.687
N10 -2.508 -0.495 2.403
H11 -0.706 -2.001 -0.799
H12 3.222 1.131 -1.697
C13 1.096 1.767 -1.370
H14 1.350 -1.260 -1.829
O15 1.747 2.434 -2.136
H16 -3.268 -0.891 2.921
H17 -2.150 0.419 2.619
O18 3.037 0.392 -1.099

Bonds of each atom but hydrogen, with their lengths:
O1: C5 1.220
C4: C5 1.464, C7 1.343, H11 1.080
C5: O1 1.220, C4 1.464, C8 1.537
O6: C8 1.216
C7: C4 1.343, C9 1.502, H14 1.083
C8: C5 1.537, O6 1.216, N10 1.344
C9: H3 1.094, C7 1.502, C13 1.521, O18 1.400
N10: C8 1.344, H16 1.001, H17 1.005
C13: H2 1.097, C9 1.521, O15 1.206
O15: C13 1.206
O18: C9 1.400, H12 0.968

Double bonds: O1=C5, C4=C7, O6=C8, C13=O15

SMILES: NC(=O)C(=O)/C=C\[C@@H](O)C=O

Atoms in the order of the SMILES: N10, C8, O6, C5, O1, C4, C7, C9, O18, C13, O15

---

atom x y z
H1 -4.297 -0.639 0.079
H2 -1.525 2.534 0.788
H3 1.772 -1.954 1.592
C4 -3.829 0.344 0.026
C5 -1.450 -0.705 1.620
H6 -0.369 -0.689 1.761
C7 -1.488 -0.755 -1.507
H8 4.343 1.443 2.004
H9 -4.151 0.822 -0.896
H10 -0.081 1.811 0.078
H11 3.763 2.144 -0.297
H12 -4.192 0.933 0.870
H13 1.491 -2.177 -1.586
C14 -1.166 1.888 -0.014
Si15 -1.974 0.213 0.079
C16 3.327 1.249 0.121
C17 -0.026 -0.747 -1.812
C18 0.917 -1.525 -0.923
H19 0.348 -2.161 -0.245
O20 0.380 -0.126 -2.780
H21 -1.525 0.147 -3.189
H22 2.202 0.801 -1.652
C23 1.868 -0.663 -0.119
C24 3.655 0.855 1.414
O25 -2.208 -0.146 -2.567
C26 2.206 -1.053 1.176
H27 -1.783 -1.744 1.599
H28 -1.797 -1.802 -1.389
H29 -1.395 2.372 -0.965
H30 -1.901 -0.236 2.495
H31 3.345 -0.624 2.941
C32 2.445 0.494 -0.644
C33 3.094 -0.303 1.940

Bonds of each atom but hydrogen, with their lengths:
C4: H1 1.090, H9 1.087, H12 1.091, Si15 1.860
C5: H6 1.090, Si15 1.869, H27 1.091, H30 1.090
C7: Si15 1.921, C17 1.493, O25 1.419, H28 1.098
C14: H2 1.091, H10 1.092, Si15 1.862, H29 1.091
Si15: C4 1.860, C5 1.869, C7 1.921, C14 1.862
C16: H11 1.080, C24 1.391, C32 1.390
C17: C7 1.493, C18 1.512, O20 1.220
C18: H13 1.093, C17 1.512, H19 1.090, C23 1.515
O20: C17 1.220
C23: C18 1.515, C26 1.394, C32 1.395
C24: H8 1.080, C16 1.391, C33 1.390
O25: C7 1.419, H21 0.969
C26: H3 1.083, C23 1.394, C33 1.391
C32: C16 1.390, H22 1.081, C23 1.395
C33: C24 1.390, C26 1.391, H31 1.081

Double bond: C17=O20
Aromatic bonds: C16:C24, C16:C32, C23:C26, C23:C32, C24:C33, C26:C33

SMILES: C[Si](C)(C)[C@@H](O)C(=O)Cc1ccccc1

Atoms in the order of the SMILES: C4, Si15, C14, C5, C7, O25, C17, O20, C18, C23, C26, C33, C24, C16, C32

---

atom x y z
C1 2.081 0.029 -0.523
H2 -1.447 -2.369 1.453
C3 3.252 0.652 -2.548
H4 4.129 0.765 -0.629
C5 -3.219 0.055 -0.136
C6 -2.190 0.987 -0.294
N7 -4.484 0.308 -0.641
H8 -5.232 -0.214 -0.219
O9 0.832 -1.673 2.227
H10 2.747 -0.321 2.821
H11 -3.728 -1.894 0.617
H12 2.375 0.407 -3.132
H13 -4.714 1.278 -0.771
C14 0.707 -0.846 1.335
C15 -0.910 0.702 0.154
C16 -2.937 -1.165 0.493
O17 4.020 0.674 1.620
C18 2.985 0.074 1.824
H19 -0.133 1.444 0.038
C20 -0.626 -0.515 0.779
C21 3.258 0.514 -1.214
H22 1.241 -0.227 -1.162
H23 4.121 1.012 -3.079
C24 -1.663 -1.437 0.951
C25 1.933 -0.179 0.806
H26 -2.398 1.937 -0.768

Bonds of each atom but hydrogen, with their lengths:
C1: C21 1.448, H22 1.086, C25 1.353
C3: H12 1.082, C21 1.341, H23 1.080
C5: C6 1.397, N7 1.385, C16 1.401
C6: C5 1.397, C15 1.386, H26 1.082
N7: C5 1.385, H8 1.005, H13 1.005
O9: C14 1.223
C14: O9 1.223, C20 1.482, C25 1.493
C15: C6 1.386, H19 1.081, C20 1.397
C16: C5 1.401, H11 1.083, C24 1.381
O17: C18 1.214
C18: H10 1.098, O17 1.214, C25 1.486
C20: C14 1.482, C15 1.397, C24 1.398
C21: C1 1.448, C3 1.341, H4 1.079
C24: H2 1.080, C16 1.381, C20 1.398
C25: C1 1.353, C14 1.493, C18 1.486

Double bonds: C1=C25, C3=C21, O9=C14, O17=C18
Aromatic bonds: C5:C6, C5:C16, C6:C15, C15:C20, C16:C24, C20:C24

SMILES: C=C/C=C(\C=O)C(=O)c1ccc(N)cc1

Atoms in the order of the SMILES: C3, C21, C1, C25, C18, O17, C14, O9, C20, C24, C16, C5, N7, C6, C15